Bond dissociation enthalpies (computed, gas phase, 298.15 K, some bonds left out, from a machine-learned potential, ±0.019 eV)

N#Cc1cccs1

| bond | radicals formed | bond dissociation enthalpy (eV) |
| --- | --- | --- |
| C-C | [C]#N + [c]1cccs1 | 5.954 |
| C-H | N#Cc1cc[c]s1 + [H] | 5.121 |
| C-H | N#Cc1[c]ccs1 + [H] | 5.081 |
| C-H | N#Cc1c[c]cs1 + [H] | 5.045 |

CC(C#N)CCCl

| bond | radicals formed | bond dissociation enthalpy (eV) |
| --- | --- | --- |
| C-C | C[CH]CCCl + [C]#N | 5.200 |
| C-H | [CH2]C(C#N)CCCl + [H] | 4.471 |
| C-H | CC(C#N)[CH]CCl + [H] | 4.343 |
| C-H | CC(C#N)C[CH]Cl + [H] | 4.250 |
| C-H | C[C](C#N)CCCl + [H] | 3.967 |
| C-C | [CH2]C(C)C#N + [CH2]Cl | 3.919 |
| C-Cl | [CH2]CC(C)C#N + [Cl] | 3.689 |
| C-C | [CH3] + N#C[CH]CCCl | 3.610 |
| C-C | C[CH]C#N + [CH2]CCl | 3.528 |

COc1ccc(CC(=O)C=C(O)N(C)C)cc1

| bond | radicals formed | bond dissociation enthalpy (eV) |
| --- | --- | --- |
| C-O | COc1ccc(CC(=O)C=[C]N(C)C)cc1 + [OH] | 5.271 |
| C-C | COc1ccc(C[C]=O)cc1 + [CH]=C(O)N(C)C | 5.174 |
| C-H | COc1ccc(CC(=O)[C]=C(O)N(C)C)cc1 + [H] | 5.061 |
| C-H | COc1[c]cc(CC(=O)C=C(O)N(C)C)cc1 + [H] | 4.930 |
| C-H | COc1c[c]c(CC(=O)C=C(O)N(C)C)cc1 + [H] | 4.881 |
| C-O | C[O] + CN(C)C(O)=CC(=O)Cc1cc[c]cc1 | 4.409 |
| C-H | [CH2]Oc1ccc(CC(=O)C=C(O)N(C)C)cc1 + [H] | 4.226 |
| C-H | [CH2]N(C)C(O)=CC(=O)Cc1ccc(OC)cc1 + [H] | 4.046 |
| O-H | COc1ccc(CC(=O)C=C([O])N(C)C)cc1 + [H] | 3.986 |
| C-C | [CH2]c1ccc(OC)cc1 + CN(C)C(O)=C[C]=O | 3.372 |
| C-N | C[N]C(O)=CC(=O)Cc1ccc(OC)cc1 + [CH3] | 3.314 |
| C-O | [CH3] + CN(C)C(O)=CC(=O)Cc1ccc([O])cc1 | 2.765 |